Reaction energies (calculated, isolated molecules, 298.15 K, ±1.8 to 4 kJ/mol)

reaction: type | heat of reaction (kJ/mol) | Gibbs energy of reaction (kJ/mol)
N#Cc1cc(Cl)c[nH]1 + ClCl ⇌ N#Cc1cc(Cl)c(Cl)[nH]1 + Cl: chlorination of the aromatic ring | -106.1 | -104.5
N#Cc1cc(Cl)c[nH]1 + C ⇌ C#N + Cc1cc(Cl)c[nH]1: exchange of groups with methane | 30.5 | 26.7
N#Cc1cc(Cl)c[nH]1 + O[N+](=O)[O-] ⇌ N#Cc1cc(Cl)c([N+](=O)[O-])[nH]1 + O: nitration of the aromatic ring with nitric acid | -101.2 | -95.3
N#Cc1cc(Cl)c[nH]1 + O[N+](=O)[O-] ⇌ N#Cc1[nH]cc(Cl)c1[N+](=O)[O-] + O: nitration of the aromatic ring with nitric acid | -88.0 | -82.1
N#Cc1cc(Cl)c[nH]1 + O ⇌ NC(=O)c1cc(Cl)c[nH]1: addition of water to the C≡N bond | -95.5 | -49.6
N#Cc1cc(Cl)c[nH]1 + ClCl ⇌ N#Cc1[nH]cc(Cl)c1Cl + Cl: chlorination of the aromatic ring | -104.3 | -102.7
Cc1ccc(-c2cccc3ccccc23)cc1 + O[N+](=O)[O-] ⇌ Cc1ccc(-c2cccc3ccc([N+](=O)[O-])cc23)cc1 + O: nitration of the aromatic ring with nitric acid | -130.5 | -124.1
Cc1ccc(-c2cccc3ccccc23)cc1 + ClCl ⇌ Cc1ccc(-c2cccc3ccccc23)cc1Cl + Cl: chlorination of the aromatic ring | -126.9 | -121.5
Cc1ccc(-c2cccc3ccccc23)cc1 + ClCl ⇌ Cc1ccc(-c2ccc(Cl)c3ccccc23)cc1 + Cl: chlorination of the aromatic ring | -122.4 | -119.7
Cc1ccc(-c2cccc3ccccc23)cc1 + O[N+](=O)[O-] ⇌ Cc1ccc(-c2cccc3cc([N+](=O)[O-])ccc23)cc1 + O: nitration of the aromatic ring with nitric acid | -129.7 | -123.2
Cc1ccc(-c2cccc3ccccc23)cc1 + ClCl ⇌ ClCc1ccc(-c2cccc3ccccc23)cc1 + Cl: chlorination of a saturated carbon | -111.8 | -107.2
O=C(OCF)C(O)Cc1ccccc1 + O[N+](=O)[O-] ⇌ O=C(OCF)C(O)Cc1ccccc1[N+](=O)[O-] + O: nitration of the aromatic ring with nitric acid | -116.9 | -108.6
O=C(OCF)C(O)Cc1ccccc1 + ClCl ⇌ O=C(OCF)C(O)Cc1cccc(Cl)c1 + Cl: chlorination of the aromatic ring | -123.8 | -120.5
O=C(OCF)C(O)Cc1ccccc1 ⇌ O=C(C=Cc1ccccc1)OCF + O: loss of water | 27.7 | -21.6
O=C(OCF)C(O)Cc1ccccc1 + C ⇌ CCc1ccccc1 + O=C(CO)OCF: exchange of groups with methane | 30.0 | 15.3
O=C(OCF)C(O)Cc1ccccc1 + ClCl ⇌ O=C(OCF)C(O)Cc1ccc(Cl)cc1 + Cl: chlorination of the aromatic ring | -122.8 | -120.2
O=C(OCF)C(O)Cc1ccccc1 + C ⇌ CC(O)Cc1ccccc1 + O=COCF: exchange of groups with methane | 34.8 | 23.1
O=C(OCF)C(O)Cc1ccccc1 + O ⇌ O=C(O)C(O)Cc1ccccc1 + OCF: hydrolysis of the C(=O)-O bond | -0.7 | -7.0
O=C(OCF)C(O)Cc1ccccc1 ⇌ O=C(Cc1ccccc1)C(=O)OCF + [H][H]: loss of hydrogen from the alcohol | 96.3 | 58.0
CCC(=O)C=CCCN + Br ⇌ CCC(=O)CC(Br)CCN: addition of hydrogen bromide to the C=C bond | -67.5 | -20.5
CCC(=O)C=CCCN + Cl ⇌ CCC(=O)C(Cl)CCCN: addition of hydrogen chloride to the C=C bond | -47.7 | 4.1
CCC(=O)C=CCCN + Br ⇌ CCC(=O)C(Br)CCCN: addition of hydrogen bromide to the C=C bond | -55.8 | -11.5
CCC(=O)C=CCCN + O ⇌ CCC(=O)CC(O)CCN: addition of water to the C=C bond | -44.0 | 7.8
CCC(=O)C=CCCN + O ⇌ CCC(=O)C(O)CCCN: addition of water to the C=C bond | -43.4 | 10.7
CCC(=O)C=CCCN + BrBr ⇌ CCC(=O)C(Br)C(Br)CCN: addition of bromine to the C=C bond | -103.8 | -48.4
CCC(=O)C=CCCN + O ⇌ CCC(O)(O)C=CCCN: hydration of the carbonyl group | -10.1 | 40.0
CCC(=O)C=CCCN + [H][H] ⇌ CCC(O)C=CCCN: hydrogenation of the C=O bond | -46.5 | -9.0
COCNC(=O)OCSC + ClCl ⇌ COCNC(=O)OC(Cl)SC + Cl: chlorination of a saturated carbon | -125.6 | -122.5
COCNC(=O)OCSC + OO ⇌ COCNC(=O)OCS(C)=O + O: oxidation of the sulfur atom with hydrogen peroxide | -213.1 | -206.5
COCNC(=O)OCSC + O ⇌ COCNC(=O)O + CSCO: hydrolysis of the C(=O)-O bond | -1.9 | -8.7
COCNC(=O)OCSC + ClCl ⇌ COC(Cl)NC(=O)OCSC + Cl: chlorination of a saturated carbon | -135.3 | -133.9
COCNC(=O)OCSC + O ⇌ COCN + CSCOC(=O)O: hydrolysis of the C(=O)-N bond | 25.6 | 18.8
CC(=O)OC(C)CC(F)(F)F + C ⇌ CCC(C)OC(C)=O + FC(F)F: exchange of groups with methane | 32.5 | 23.8
CC(=O)OC(C)CC(F)(F)F + ClCl ⇌ CC(=O)OC(C)C(Cl)C(F)(F)F + Cl: chlorination of a saturated carbon | -100.2 | -96.3
CC(=O)OC(C)CC(F)(F)F + C ⇌ CC + CC(CC(F)(F)F)OC=O: exchange of groups with methane | 43.1 | 42.1
CC(=O)OC(C)CC(F)(F)F + ClCl ⇌ CC(=O)OC(C)(Cl)CC(F)(F)F + Cl: chlorination of a saturated carbon | -112.7 | -106.3
CC(=O)OC(C)CC(F)(F)F + O ⇌ CC(=O)O + CC(O)CC(F)(F)F: hydrolysis of the C(=O)-O bond | 10.7 | 4.7
O=[N+]([O-])CP[SiH3] + 3 [H][H] ⇌ NCP[SiH3] + 2 O: reduction of the nitro group with hydrogen | -428.9 | -417.7
O=[N+]([O-])CP[SiH3] + ClCl ⇌ O=[N+]([O-])C(Cl)P[SiH3] + Cl: chlorination of a saturated carbon | -95.0 | -92.5
CS(=O)(=O)C12CCCC1CCC2 + ClCl ⇌ O=S(=O)(CCl)C12CCCC1CCC2 + Cl: chlorination of a saturated carbon | -92.0 | -88.9
CS(=O)(=O)C12CCCC1CCC2 + ClCl ⇌ CS(=O)(=O)C12CCCC1C(Cl)CC2 + Cl: chlorination of a saturated carbon | -127.8 | -124.3